Enthalpies of homolysis (computed, isolated molecules, 298.15 K, machine-learned potential, ±0.5 kcal/mol):

OCc1nc2ccc(S)cc2[nH]1:

bond	radicals formed	enthalpy of homolysis (kcal/mol)
S-H	OCc1nc2ccc([S])cc2[nH]1 + hydrogen atom ([H])	78.0
C-O	hydroxyl radical ([OH]) + [CH2]c1nc2ccc(S)cc2[nH]1	81.7
C-H	O[CH]c1nc2ccc(S)cc2[nH]1 + hydrogen atom ([H])	83.8
C-S	OCc1nc2cc[c]cc2[nH]1 + sulfanyl radical ([SH])	87.7
N-H	OCC1=Nc2ccc(S)cc2[N]1 + hydrogen atom ([H])	93.8
O-H	[O]Cc1nc2ccc(S)cc2[nH]1 + hydrogen atom ([H])	105.0
C-C	[CH2]O + Sc1ccc2n[c][nH]c2c1	105.9
C-H	OCc1nc2c[c]c(S)cc2[nH]1 + hydrogen atom ([H])	113.2
C-H	OCc1nc2ccc(S)[c]c2[nH]1 + hydrogen atom ([H])	113.8
C-H	OCc1nc2[c]cc(S)cc2[nH]1 + hydrogen atom ([H])	114.4

CN(C)CC(=O)N(C)CN:

bond	radicals formed	enthalpy of homolysis (kcal/mol)
C-N	C[N]C + [CH2]C(=O)N(C)CN	76.2
C-C	[CH2]N(C)C + CN([C]=O)CN	77.1
C-N	methyl radical ([CH3]) + C[N]CC(=O)N(C)CN	78.3
C-N	[CH2]N(C)C(=O)CN(C)C + amino radical ([NH2])	81.7
C-H	CN(C)[CH]C(=O)N(C)CN + hydrogen atom ([H])	84.8
C-N	C[N]C(=O)CN(C)C + [CH2]N	86.7
C-N	CN(C)C[C]=O + C[N]CN	89.6
C-N	CN(C)CC(=O)[N]CN + methyl radical ([CH3])	89.8
C-H	CN(C)CC(=O)N(C)[CH]N + hydrogen atom ([H])	90.3
C-H	[CH2]N(C)CC(=O)N(C)CN + hydrogen atom ([H])	93.5
C-H	[CH2]N(CN)C(=O)CN(C)C + hydrogen atom ([H])	93.8
N-H	CN(C)CC(=O)N(C)C[NH] + hydrogen atom ([H])	101.0

CC(C)(C)C1CCNC(=O)C1:

bond	radicals formed	enthalpy of homolysis (kcal/mol)
C-C	tert-butyl radical (C[C](C)C) + O=C1C[CH]CCN1	83.8
C-C	methyl radical ([CH3]) + C[C](C)C1CCNC(=O)C1	86.1
C-H	CC(C)(C)C1C[CH]NC(=O)C1 + hydrogen atom ([H])	91.2
C-H	CC(C)(C)C1[CH]C(=O)NCC1 + hydrogen atom ([H])	93.5
C-H	CC(C)(C)[C]1CCNC(=O)C1 + hydrogen atom ([H])	96.8
C-H	CC(C)(C)C1[CH]CNC(=O)C1 + hydrogen atom ([H])	99.4
C-H	[CH2]C(C)(C)C1CCNC(=O)C1 + hydrogen atom ([H])	101.7
N-H	CC(C)(C)C1CC[N]C(=O)C1 + hydrogen atom ([H])	107.5

COCCC(C)C(C)(C)C:

bond	radicals formed	enthalpy of homolysis (kcal/mol)
C-C	C[CH]CCOC + tert-butyl radical (C[C](C)C)	81.8
C-O	methyl radical ([CH3]) + CC(CC[O])C(C)(C)C	83.3
C-C	COCCC(C)[C](C)C + methyl radical ([CH3])	84.5
C-C	[CH2]OC + [CH2]C(C)C(C)(C)C	85.1
C-O	methoxy radical (C[O]) + [CH2]CC(C)C(C)(C)C	85.3
C-C	COCC[CH]C(C)(C)C + methyl radical ([CH3])	86.1
C-C	[CH2]COC + C[CH]C(C)(C)C	86.2
C-H	CO[CH]CC(C)C(C)(C)C + hydrogen atom ([H])	94.7
C-H	[CH2]OCCC(C)C(C)(C)C + hydrogen atom ([H])	96.0
C-H	COCC[C](C)C(C)(C)C + hydrogen atom ([H])	96.5
C-H	COC[CH]C(C)C(C)(C)C + hydrogen atom ([H])	98.6
C-H	[CH2]C(CCOC)C(C)(C)C + hydrogen atom ([H])	100.4
C-H	[CH2]C(C)(C)C(C)CCOC + hydrogen atom ([H])	101.1